Heats of reaction, computed (gas phase, 298.15 K, ±3 kJ/mol):

{"reaction": "CC(=O)NC(O)C(=O)OCC(C)(C)C + O = CC(=O)NC(O)C(=O)O + CC(C)(C)CO", "reaction_enthalpy_kj_per_mol": 7.0}
{"reaction": "CC(=O)NC(O)C(=O)OCC(C)(C)C + ClCl = CC(=O)NC(O)C(=O)OC(Cl)C(C)(C)C + Cl", "reaction_enthalpy_kj_per_mol": -128.0}